# Heats of reaction, calculated (gas phase, 298.15 K, ±3 kJ/mol)

| reaction | type | reaction enthalpy (kJ/mol) | Gibbs energy of reaction (kJ/mol) |
| --- | --- | --- | --- |
| O=P(O)(O)C=CCS + Br (hydrogen bromide) = O=P(O)(O)C(Br)CCS | addition of hydrogen bromide to the C=C bond | -61 | -13 |
| O=P(O)(O)C=CCS + C (methane) = CC=CP(=O)(O)O + CS (methanethiol) | exchange of groups with methane | 11 | 2 |
| O=P(O)(O)C=CCS + C=CC=C (1,3-butadiene) = O=P(O)(O)C1CC=CCC1CS | Diels-Alder reaction with 1,3-butadiene | -172 | -106 |
| O=P(O)(O)C=CCS + [H][H] (hydrogen) = O=P(O)(O)CCCS | hydrogenation of the C=C bond | -131 | -91 |
| O=P(O)(O)C=CCS + Cl (hydrogen chloride) = O=P(O)(O)C(Cl)CCS | addition of hydrogen chloride to the C=C bond | -49 | -2 |
| O=P(O)(O)C=CCS + Cl (hydrogen chloride) = O=P(O)(O)CC(Cl)CS | addition of hydrogen chloride to the C=C bond | -69 | -20 |
| O=P(O)(O)C=CCS + BrBr (bromine) = O=P(O)(O)C(Br)C(Br)CS | addition of bromine to the C=C bond | -105 | -49 |
| O=P(O)(O)C=CCS + C (methane) = C=CP(=O)(O)O + CCS | exchange of groups with methane | 24 | 16 |
| O=S(=O)(O)OC=CCO + Br (hydrogen bromide) = O=S(=O)(O)OCC(Br)CO | addition of hydrogen bromide to the C=C bond | -71 | -24 |
| O=S(=O)(O)OC=CCO = O=CC=COS(=O)(=O)O + [H][H] (hydrogen) | loss of hydrogen from the alcohol | 77 | 41 |
| O=S(=O)(O)OC=CCO + ClCl (chlorine) = O=S(=O)(O)OC=CC(O)Cl + Cl (hydrogen chloride) | chlorination of a saturated carbon | -118 | -120 |
| O=S(=O)(O)OC=CCO + O (water) = O=S(=O)(O)OCC(O)CO | addition of water to the C=C bond | -44 | -1 |
| O=S(=O)(O)OC=CCO + C (methane) = C=COS(=O)(=O)O + CCO (ethanol) | exchange of groups with methane | 30 | 15 |
| O=S(=O)(O)OC=CCO + O (water) = O=S(=O)(O)O + OC=CCO | hydrolysis of the sulfonate or sulfate | 4 | -3 |
| O=S(=O)(O)OC=CCO + BrBr (bromine) = O=S(=O)(O)OC(Br)C(Br)CO | addition of bromine to the C=C bond | -111 | -59 |
| O=S(=O)(O)OC=CCO + [H][H] (hydrogen) = O=S(=O)(O)OCCCO | hydrogenation of the C=C bond | -132 | -95 |
| O=[N+]([O-])C=CCC1CC1 + 3 [H][H] (hydrogen) = NC=CCC1CC1 + 2 O (water) | reduction of the nitro group with hydrogen | -449 | -434 |
| O=[N+]([O-])C=CCC1CC1 + Br (hydrogen bromide) = O=[N+]([O-])CC(Br)CC1CC1 | addition of hydrogen bromide to the C=C bond | -70 | -25 |
| O=[N+]([O-])C=CCC1CC1 + O (water) = O=[N+]([O-])C(O)CCC1CC1 | addition of water to the C=C bond | -57 | -11 |
| O=[N+]([O-])C=CCC1CC1 + BrBr (bromine) = O=[N+]([O-])C(Br)C(Br)CC1CC1 | addition of bromine to the C=C bond | -91 | -41 |
| O=[N+]([O-])C=CCC1CC1 + [H][H] (hydrogen) = CCCCC=C[N+](=O)[O-] | opening of the three-membered ring with hydrogen | -150 | -119 |
| O=[N+]([O-])C=CCC1CC1 + ClCl (chlorine) = O=[N+]([O-])C=CCC1CC1Cl + Cl (hydrogen chloride) | chlorination of a saturated carbon | -117 | -114 |
| O=[N+]([O-])C=CCC1CC1 + O (water) = O=[N+]([O-])CC(O)CC1CC1 | addition of water to the C=C bond | -50 | -2 |
| O=[N+]([O-])C=CCC1CC1 + [H][H] (hydrogen) = CC(C)CC=C[N+](=O)[O-] | opening of the three-membered ring with hydrogen | -158 | -126 |